Distorted molecules, computed positions (Å) and forces (eV/Å, ±0.009). Atoms in the order of the SMILES, hydrogens last

## O=C(COC(F)(F)F)NO

Energy above the relaxed shape: 0.271 eV

atom  x (Å)   y (Å)   z (Å)   Fx (eV/Å)  Fy (eV/Å)  Fz (eV/Å)
O1    -0.046  2.336   -0.957  0.232      -1.731     1.199
C2    0.150   1.304   -0.275  1.033      2.007      -0.015
C3    -0.500  0.027   -0.546  -2.427     -0.414     -1.357
O4    0.000   -1.036  0.227   0.364      0.810      0.400
C5    -0.657  -2.201  0.132   2.087      0.204      -1.665
F6    -0.008  -3.022  0.900   0.129      -1.028     0.650
F7    -1.890  -2.130  0.463   -2.004     0.035      0.591
F8    -0.592  -2.662  -1.142  -0.233     -0.031     0.374
N9    0.979   1.290   0.788   0.056      0.757      -0.380
O10   1.705   2.477   0.974   0.427      -1.216     1.048
H11   -0.388  -0.159  -1.618  0.074      -0.183     0.120
H12   -1.597  0.192   -0.378  0.844      -0.295     0.002
H13   1.392   0.434   1.162   -0.099     0.754      -0.201
H14   1.375   3.039   0.275   -0.482     0.332      -0.765

## O=C1N[C@@H](C2CCC2)[C@H]1c1ccc(Cl)cc1

Energy above the relaxed shape: 0.548 eV

atom  x (Å)   y (Å)   z (Å)   Fx (eV/Å)  Fy (eV/Å)  Fz (eV/Å)
O1    -1.181  2.975   2.032   -0.028     -0.069     -0.010
C2    -1.393  1.979   1.391   0.211      0.194      -0.004
N3    -2.143  1.733   0.278   0.021      -0.047     0.027
C4    -1.724  0.335   0.116   -0.181     0.001      -0.038
C5    -0.917  0.063   -1.123  0.036      -0.011     0.026
C6    -1.660  0.026   -2.479  -0.047     0.029      -0.014
C7    -0.732  -1.133  -2.899  0.001      -0.033     -0.006
C8    -0.446  -1.384  -1.402  -0.016     0.018      -0.015
C9    -0.944  0.507   1.468   -1.983     -0.578     0.172
C10   0.427   0.110   1.518   4.943      5.192      -1.513
C11   1.475   1.183   1.200   -1.451     -2.146     0.547
C12   2.829   0.868   1.164   -0.863     0.478      -0.050
C13   3.230   -0.435  1.423   -0.151     -0.815     0.197
Cl14  4.913   -0.836  1.372   -0.001     0.027      -0.002
C15   2.303   -1.422  1.730   0.791      0.410      -0.158
C16   0.956   -1.090  1.764   -0.941     -2.304     0.646
H17   -2.660  2.356   -0.321  0.016      -0.021     0.052
H18   -2.560  -0.366  0.187   0.016      0.018      -0.010
H19   -0.070  0.750   -1.173  0.011      0.002      0.002
H20   -2.685  -0.324  -2.344  0.024      0.010      -0.005
H21   -1.668  0.930   -3.085  0.006      -0.019     0.013
H22   0.155   -0.761  -3.408  -0.003     -0.002     -0.002
H23   -1.162  -1.946  -3.480  0.005      0.019      0.011
H24   0.564   -1.651  -1.104  0.016      -0.006     0.004
H25   -1.148  -2.106  -0.982  -0.002     -0.004     0.004
H26   -1.453  -0.006  2.283   -0.445     0.076      0.007
H27   1.162   2.202   1.020   -0.093     -0.034     0.029
H28   3.568   1.624   0.942   -0.018     0.023      0.001
H29   2.635   -2.427  1.940   -0.039     0.013      0.000
H30   0.228   -1.856  2.002   0.166      -0.424     0.088

## FC(F)(F)COC(=S)CC1CC1

Energy above the relaxed shape: 4.308 eV

atom  x (Å)   y (Å)   z (Å)   Fx (eV/Å)  Fy (eV/Å)  Fz (eV/Å)
F1    2.204   3.209   0.126   0.506      -0.590     -0.457
C2    1.976   2.523   -0.965  -0.917     7.999      -4.472
F3    2.948   3.085   -2.142  -1.814     -2.071     3.631
F4    0.801   3.063   -1.515  1.529      -1.476     1.312
C5    2.015   1.139   -0.904  -1.019     -4.703     -2.835
O6    1.079   0.695   0.054   0.415      -1.699     -0.241
C7    1.007   -0.712  0.225   0.480      1.855      -0.914
S8    1.870   -1.841  -0.559  -0.103     0.604      0.163
C9    -0.063  -0.924  1.194   1.209      3.094      -0.255
C10   -1.367  -0.560  0.764   -5.043     -2.057     -3.200
C11   -2.145  -1.617  -0.198  -2.747     7.831      0.493
C12   -2.584  -1.484  1.205   -3.019     9.913      -7.099
H13   1.823   0.683   -1.987  0.048      1.099      2.207
H14   2.983   0.804   -0.702  1.653      -0.468     0.672
H15   0.117   -0.349  2.054   0.851      1.217      1.277
H16   -0.022  -1.835  1.545   0.020      -5.004     1.333
H17   -1.639  0.402   0.332   0.461      0.038      0.901
H18   -1.730  -2.426  -0.319  4.819      -8.085     -1.666
H19   -2.602  -1.241  -1.189  0.112      -0.373     2.332
H20   -2.434  -2.033  1.934   1.371      -5.776     6.234
H21   -3.501  -0.800  1.251   1.191      -1.350     0.582

## C/N=C(\Br)CC(=O)O

Energy above the relaxed shape: 1.195 eV

atom  x (Å)   y (Å)   z (Å)   Fx (eV/Å)  Fy (eV/Å)  Fz (eV/Å)
C1    -1.234  -0.147  2.003   2.073      -0.535     -2.192
N2    -0.279  0.006   0.827   0.362      1.258      6.610
C3    -0.515  -0.158  -0.323  -1.762     -1.277     -3.712
Br4   -2.290  -0.815  -0.850  0.018      0.091      -0.470
C5    0.436   0.034   -1.429  -4.356     -4.376     -2.645
C6    1.745   0.365   -1.178  8.086      3.098      -2.798
O7    2.614   0.520   -2.094  -3.135     -1.088     1.909
O8    2.153   0.705   0.009   0.001      -0.120     1.703
H9    -0.632  -0.139  2.871   0.429      -0.080     0.856
H10   -1.939  0.622   2.025   -0.912     1.394      -0.179
H11   -1.744  -1.062  1.857   -0.495     -1.025     0.131
H12   -0.057  0.636   -2.147  -0.083     1.196      -0.709
H13   0.458   -0.945  -2.079  -0.054     1.420      1.355
H14   1.447   0.533   0.658   -0.174     0.044      0.141

## CCCc1cccc(CC)c1

Energy above the relaxed shape: 0.504 eV

atom  x (Å)   y (Å)   z (Å)   Fx (eV/Å)  Fy (eV/Å)  Fz (eV/Å)
C1    1.805   2.207   -0.552  1.758      0.644      0.524
C2    1.477   1.723   -1.949  2.683      -1.002     0.312
C3    0.111   1.199   -2.077  -2.041     -0.421     -1.160
C4    -0.199  0.001   -1.234  2.363      -1.047     -1.933
C5    0.396   -1.248  -1.618  -1.980     0.116      1.658
C6    0.121   -2.378  -0.851  0.149      0.646      1.294
C7    -0.575  -2.281  0.406   0.849      1.375      -2.871
C8    -1.075  -1.045  0.747   -0.624     -0.090     1.104
C9    -1.822  -0.899  2.072   -0.150     -0.804     -0.537
C10   -0.867  -0.603  3.208   -0.285     1.359      1.251
C11   -0.861  0.072   -0.073  -1.494     0.410      2.026
H12   1.149   3.025   -0.243  0.032      -0.103     0.006
H13   2.889   2.581   -0.462  -1.554     -0.377     -0.352
H14   1.748   1.409   0.179   -0.276     -0.128     0.094
H15   2.244   0.927   -2.229  -0.950     0.776      0.299
H16   1.663   2.522   -2.633  -0.096     0.595      -0.616
H17   -0.118  0.944   -3.144  0.248      0.203      0.747
H18   -0.598  1.978   -1.806  -0.136     0.240      -0.008
H19   0.921   -1.333  -2.525  0.621      -0.032     -0.926
H20   0.552   -3.320  -1.111  0.095      -0.455     -0.295
H21   -0.732  -3.133  0.988   -0.231     -1.123     0.840
H22   -2.603  -0.131  2.010   0.269      -0.041     -0.058
H23   -2.352  -1.857  2.262   0.273      0.516      -0.030
H24   -1.424  -0.482  4.180   0.516      -0.202     -0.882
H25   -0.096  -1.349  3.355   0.001      -0.273     -0.153
H26   -0.350  0.367   3.035   -0.269     -0.575     0.038
H27   -1.294  1.011   0.294   0.232      -0.211     -0.374

## C/N=C(/CCO)COc1ccccc1

Energy above the relaxed shape: 11.402 eV

atom  x (Å)   y (Å)   z (Å)   Fx (eV/Å)  Fy (eV/Å)  Fz (eV/Å)
C1    1.406   0.244   -2.944  5.791      2.165      2.101
N2    0.390   1.142   -2.129  6.340      0.329      -6.872
C3    -0.220  0.377   -1.467  -3.266     -8.565     5.101
C4    -1.360  0.734   -0.829  -4.677     9.038      3.482
C5    -1.439  2.483   -1.052  -1.095     -0.370     -1.653
O6    -1.608  2.919   -2.505  -3.687     2.250      4.930
C7    -0.207  -1.280  -1.132  2.746      0.947      -1.871
O8    -0.791  -1.840  0.053   2.139      2.485      -0.871
C9    -0.054  -1.435  1.205   -4.128     -2.897     3.318
C10   1.123   -0.726  1.375   0.428      2.843      3.356
C11   1.554   -0.102  2.661   -10.566    -10.604    -1.836
C12   0.842   -0.870  3.853   17.696     13.903     0.551
C13   -0.041  -1.583  3.652   -18.621    -13.161    -2.118
C14   -0.776  -1.922  2.383   19.002     10.979     1.036
H15   2.079   0.904   -3.605  -1.835     -0.888     0.390
H16   1.249   -0.774  -3.416  -0.702     1.446      0.854
H17   2.492   0.095   -2.084  -3.292     -0.121     -2.118
H18   -2.362  0.557   -1.123  -0.550     -1.375     -0.955
H19   -1.463  0.934   0.249   0.811      -1.403     0.071
H20   -0.488  2.941   -0.662  -1.247     -0.403     -0.109
H21   -2.413  2.819   -0.614  1.279      -0.118     0.114
H22   -1.004  2.388   -2.852  4.221      -3.182     -2.989
H23   -0.653  -1.591  -2.068  -0.693     -0.863     0.342
H24   0.856   -1.556  -1.210  -0.327     -0.307     0.236
H25   1.526   -0.300  0.545   1.460      0.942      -2.441
H26   2.297   0.420   2.819   7.190      5.147      1.076
H27   1.474   -0.696  4.757   -1.446     -0.237     -0.265
H28   -0.679  -2.025  4.537   1.657      0.526      -1.341
H29   -1.503  -2.339  2.273   -14.628    -8.506     -1.517

## C#C/C=C/N=[N+]=[N-]

Energy above the relaxed shape: 3.688 eV

atom  x (Å)   y (Å)   z (Å)   Fx (eV/Å)  Fy (eV/Å)  Fz (eV/Å)
C1    2.255   -1.387  1.136   11.237     -8.411     0.583
C2    1.302   -0.799  1.101   -10.947    8.352      -1.311
C3    0.191   0.194   0.947   4.476      -6.796     -15.860
C4    -0.579  0.270   -0.336  6.981      -2.479     4.615
N5    -1.656  1.045   -0.386  -0.942     0.246      -0.545
N6    -2.008  1.161   -1.588  5.490      -3.173     12.690
N7    -2.507  1.505   -2.423  -7.271     4.569      -13.637
H8    3.077   -2.168  1.178   -1.597     1.827      -0.044
H9    -0.169  0.461   1.688   -6.125     5.037      12.279
H10   -0.044  -0.214  -1.232  -1.301     0.829      1.231

## CC(C)(C)CC[C@@H](Br)CF

Energy above the relaxed shape: 5.584 eV

atom  x (Å)   y (Å)   z (Å)   Fx (eV/Å)  Fy (eV/Å)  Fz (eV/Å)
C1    0.536   -0.647  -1.910  1.934      -4.189     -6.073
C2    0.191   0.620   -1.390  7.340      0.996      4.601
C3    1.234   1.805   -1.860  -2.884     -9.557     -5.930
C4    -1.093  0.923   -1.657  -8.001     2.673      7.105
C5    0.511   0.454   0.175   -3.008     1.301      0.592
C6    -0.338  -0.701  1.014   2.303      3.983      -3.764
C7    0.019   -0.554  2.391   0.184      -4.911     2.252
Br8   -0.622  0.866   3.303   -0.910     2.573      1.148
C9    -0.572  -1.770  3.165   -3.146     -1.002     -4.101
F10   -0.011  -3.066  2.478   -1.574     2.960      1.634
H11   1.617   -1.053  -1.784  -1.755     0.940      0.064
H12   -0.170  -1.469  -1.646  0.492      0.652      -0.051
H13   0.412   -0.570  -3.202  0.370      -0.444     3.317
H14   1.005   1.873   -2.952  0.683      0.097      0.648
H15   2.160   1.463   -1.678  3.312      -0.849     0.530
H16   0.987   2.587   -1.469  -2.474     8.810      4.690
H17   -1.383  1.108   -2.537  -1.129     1.638      -7.436
H18   -1.480  1.912   -1.070  1.036      -1.928     -1.109
H19   -1.991  0.234   -1.412  1.901      0.136      0.434
H20   1.541   0.380   0.391   1.403      -0.904     -0.262
H21   0.331   1.461   0.628   -0.513     -0.632     -0.117
H22   -0.043  -1.558  0.494   0.430      -1.798     0.197
H23   -1.348  -0.526  0.828   -1.824     0.255      -0.128
H24   1.036   -0.709  2.596   1.738      0.601      -0.187
H25   -0.413  -1.901  4.181   0.824      -0.103     1.680
H26   -1.816  -1.608  3.004   3.271      -1.300     0.267